# Torsional profiles of C=C[C@@H](Br)SC#N, computed (gas phase, the rest relaxed at each angle, atoms numbered as in the SMILES, hydrogens last, ±0.1 kcal/mol)

| C1-C2-C3-Br4 angle (degrees) | torsional energy (kcal/mol) |
| --- | --- |
| -150 | 3.1 |
| -120 | 1.5 |
| -90 | 2.1 |
| -60 | 3.4 |
| -30 | 2.6 |
| 0 | 1.7 |
| 30 | 2.6 |
| 60 | 3.8 |
| 90 | 1.7 |
| 120 | 0.0 |
| 150 | 0.8 |
| 180 | 4.2 |